Reaction enthalpies from bond strengths, computed (isolated molecules, 298.15 K, bond dissociation enthalpies in kcal/mol, ±0.5 kcal/mol)

CS(=O)(=O)CSCN + chlorine (ClCl) → CS(=O)(=O)CSCCl + NCl: ΔH 1.7 kcal/mol
  broken: C-N in CS(=O)(=O)CSCN 82.8, Cl-Cl in chlorine (ClCl) 57.8
  formed: C-Cl in CS(=O)(=O)CSCCl 77.6, N-Cl in NCl 61.3

Cc1cnccc1Cl + hydrogen bromide (Br) → Cc1cnccc1Br + hydrogen chloride (Cl): ΔH -0.9 kcal/mol
  broken: C-Cl in Cc1cnccc1Cl 96.8, Br-H in hydrogen bromide (Br) 87.2
  formed: C-Br in Cc1cnccc1Br 81.9, Cl-H in hydrogen chloride (Cl) 103.0

Fc1ccc(CCOc2ccccc2)cc1 + hydrogen bromide (Br) → BrCCOc1ccccc1 + fluorobenzene (Fc1ccccc1): ΔH 7.0 kcal/mol
  broken: C-C in Fc1ccc(CCOc2ccccc2)cc1 104.6, Br-H in hydrogen bromide (Br) 87.2
  formed: C-Br in BrCCOc1ccccc1 71.1, C-H in fluorobenzene (Fc1ccccc1) 113.7